**Enthalpies of homolysis of Nc1cc(=O)c2ccccc2o1 (computed, isolated molecules, 298.15 K, machine-learned potential, ±0.5 kcal/mol)**

bond: radicals formed | enthalpy of homolysis (kcal/mol)
- N-H: [NH]c1cc(=O)c2ccccc2o1 + hydrogen atom, [H] | 91.1
- C-N: amino radical, [NH2] + O=c1c[c]oc2ccccc12 | 110.2
- C-H: Nc1cc(=O)c2cc[c]cc2o1 + hydrogen atom, [H] | 113.1
- C-H: Nc1cc(=O)c2c[c]ccc2o1 + hydrogen atom, [H] | 113.5
- C-H: Nc1cc(=O)c2ccc[c]c2o1 + hydrogen atom, [H] | 114.9
- C-H: Nc1cc(=O)c2[c]cccc2o1 + hydrogen atom, [H] | 115.5
- C-H: Nc1[c]c(=O)c2ccccc2o1 + hydrogen atom, [H] | 117.2